# Conformers (calculated, gas phase, atoms numbered as in the SMILES, hydrogens last, ±0.004 eV)

## CS[C@@H](c1ccccc1)C(C)(C)C

| conformer | shape | relative energy (eV) |
| --- | --- | --- |
| 1 | C1-S2-C3-C4 59°; S2-C3-C4-C5 -134°; S2-C3-C10-C11 -60° | 0.000 |
| 2 | C1-S2-C3-C4 131°; S2-C3-C4-C5 47°; S2-C3-C10-C11 59° | 0.102 |
| 3 | C1-S2-C3-C4 -45°; S2-C3-C4-C5 83°; S2-C3-C10-C11 -54° | 0.171 |

## CS[C@@H](c1ccccc1)c1ccc(Cl)cc1

| conformer | shape | relative energy (eV) |
| --- | --- | --- |
| 1 | C1-S2-C3-C4 173°; S2-C3-C4-C5 97°; S2-C3-C10-C11 148° | 0.000 |
| 2 | C1-S2-C3-C4 56°; S2-C3-C4-C5 60°; S2-C3-C10-C11 -38° | 0.016 |
| 3 | C1-S2-C3-C4 177°; S2-C3-C4-C5 -135°; S2-C3-C10-C11 130° | 0.018 |
| 4 | C1-S2-C3-C4 -76°; S2-C3-C4-C5 -2°; S2-C3-C10-C11 79° | 0.038 |

## CS[C@@H](c1ccccc1)c1ccco1

| conformer | shape | relative energy (eV) |
| --- | --- | --- |
| 1 | C1-S2-C3-C4 -50°; S2-C3-C4-C5 103°; S2-C3-C10-C11 -4° | 0.000 |
| 2 | C1-S2-C3-C4 -179°; S2-C3-C4-C5 67°; S2-C3-C10-C11 120° | 0.012 |
| 3 | C1-S2-C3-C4 57°; S2-C3-C4-C5 -124°; S2-C3-C10-C11 117° | 0.016 |
| 4 | C1-S2-C3-C4 -51°; S2-C3-C4-C5 -59°; S2-C3-C10-C11 121° | 0.021 |